Molecules relaxed and distorted: calculated positions (Å); atoms in the order of the SMILES, hydrogens last

# NCN[C@@H](C(=O)O)[C@@H]1CO1

Relaxed:
atom x y z
N1 -2.696 -0.281 -0.119
C2 -1.707 0.501 -0.862
N3 -0.459 -0.227 -0.901
C4 0.422 -0.048 0.255
C5 0.221 -1.064 1.388
O6 1.169 -1.462 2.018
O7 -1.016 -1.438 1.673
C8 1.847 -0.149 -0.216
C9 2.844 0.839 0.160
O10 2.227 0.884 -1.136
H11 -3.494 0.284 0.138
H12 -3.024 -1.053 -0.685
H13 -1.612 1.466 -0.351
H14 -2.011 0.691 -1.892
H15 0.059 0.065 -1.720
H16 0.276 0.946 0.701
H17 -1.679 -1.023 1.063
H18 2.178 -1.142 -0.493
H19 2.560 1.645 0.825
H20 3.890 0.566 0.158

9.8 kcal/mol higher:
atom x y z
N1 -2.738 -0.259 -0.076
C2 -1.676 0.486 -0.859
N3 -0.465 -0.225 -0.920
C4 0.430 -0.059 0.246
C5 0.191 -1.018 1.367
O6 1.118 -1.479 2.028
O7 -1.053 -1.414 1.686
C8 1.861 -0.159 -0.202
C9 2.869 0.805 0.166
O10 2.194 0.921 -1.123
H11 -3.489 0.295 0.140
H12 -3.035 -1.039 -0.705
H13 -1.628 1.437 -0.336
H14 -1.998 0.702 -1.896
H15 0.046 0.059 -1.753
H16 0.282 0.953 0.728
H17 -1.678 -1.015 1.087
H18 2.194 -1.137 -0.512
H19 2.577 1.652 0.820
H20 3.898 0.599 0.142

# COC(=O)CSCc1ccc(N)cc1

49.6 kcal/mol higher:
atom x y z
C1 3.950 2.723 0.835
O2 3.552 1.758 -0.099
C3 2.231 1.455 0.057
O4 1.611 1.768 1.018
C5 1.887 0.349 -0.869
S6 2.125 -1.296 -0.155
C7 0.656 -1.283 1.055
C8 -0.639 -1.203 0.420
C9 -1.325 -0.038 0.492
C10 -2.661 0.071 0.010
C11 -3.115 -0.824 -0.828
N12 -4.391 -0.767 -1.405
C13 -2.426 -2.005 -0.964
C14 -1.189 -2.187 -0.305
H15 5.056 2.999 0.631
H16 3.962 2.339 1.904
H17 3.405 3.663 0.847
H18 2.482 0.405 -1.698
H19 0.754 0.498 -1.132
H20 0.858 -0.572 1.792
H21 0.852 -2.301 1.553
H22 -0.965 0.837 1.194
H23 -3.200 1.099 0.146
H24 -4.933 -1.562 -1.573
H25 -5.060 -0.052 -0.952
H26 -2.844 -2.766 -1.487
H27 -0.610 -3.248 -0.472

Relaxed:
atom x y z
C1 3.995 2.741 0.870
O2 3.505 1.806 -0.098
C3 2.245 1.403 0.108
O4 1.548 1.815 1.005
C5 1.828 0.353 -0.880
S6 2.080 -1.291 -0.169
C7 0.726 -1.313 1.049
C8 -0.631 -1.167 0.432
C9 -1.356 0.014 0.579
C10 -2.609 0.162 -0.004
C11 -3.168 -0.872 -0.754
N12 -4.398 -0.707 -1.394
C13 -2.441 -2.055 -0.910
C14 -1.192 -2.195 -0.325
H15 5.012 2.962 0.571
H16 3.972 2.298 1.862
H17 3.386 3.642 0.867
H18 2.440 0.399 -1.775
H19 0.776 0.479 -1.130
H20 0.905 -0.531 1.783
H21 0.842 -2.279 1.540
H22 -0.927 0.829 1.148
H23 -3.154 1.089 0.117
H24 -4.886 -1.568 -1.576
H25 -5.004 -0.034 -0.956
H26 -2.858 -2.864 -1.496
H27 -0.639 -3.115 -0.466

# C=C[C@@H](O)O/C=C\C(N)=O

15.2 kcal/mol higher:
atom x y z
C1 1.019 -0.825 3.361
C2 0.505 0.198 2.556
C3 0.217 -0.102 1.119
O4 0.262 -1.442 0.860
O5 -1.117 0.439 0.897
C6 -1.569 0.706 -0.321
C7 -1.104 0.558 -1.582
C8 0.092 -0.064 -2.168
N9 0.286 0.262 -3.471
O10 0.867 -0.846 -1.618
H11 1.193 -1.713 3.073
H12 1.203 -0.444 4.427
H13 0.301 1.213 2.869
H14 0.884 0.456 0.457
H15 0.487 -1.510 -0.087
H16 -2.542 1.174 -0.236
H17 -1.788 0.970 -2.313
H18 1.094 -0.115 -3.932
H19 -0.262 0.964 -3.929

Relaxed:
atom x y z
C1 0.996 -0.703 3.400
C2 0.505 0.198 2.556
C3 0.217 -0.102 1.119
O4 0.262 -1.442 0.860
O5 -1.117 0.439 0.897
C6 -1.569 0.706 -0.321
C7 -1.104 0.558 -1.582
C8 0.092 -0.064 -2.168
N9 0.286 0.262 -3.471
O10 0.867 -0.846 -1.618
H11 1.193 -1.713 3.073
H12 1.203 -0.444 4.427
H13 0.301 1.213 2.869
H14 0.884 0.456 0.457
H15 0.487 -1.510 -0.087
H16 -2.542 1.174 -0.236
H17 -1.788 0.970 -2.313
H18 1.094 -0.115 -3.932
H19 -0.262 0.964 -3.929

# C#Cc1ccc(OOC)cc1

101.9 kcal/mol higher:
atom x y z
C1 1.958 -2.896 2.972
C2 1.379 -2.093 2.335
C3 0.602 -1.309 1.282
C4 -0.689 -1.012 1.527
C5 -1.448 -0.333 0.743
C6 -0.866 0.187 -0.431
O7 -1.671 0.880 -1.399
O8 -0.962 1.381 -2.584
C9 -0.722 2.776 -2.247
C10 0.451 -0.151 -0.710
C11 1.247 -0.993 0.046
H12 2.573 -3.380 3.705
H13 -1.314 -1.224 2.624
H14 -2.622 0.142 0.913
H15 -0.022 2.809 -1.407
H16 -0.242 2.949 -3.253
H17 -1.549 3.424 -2.136
H18 0.899 0.132 -1.617
H19 2.063 -1.106 -0.064

Relaxed:
atom x y z
C1 2.015 -2.783 3.029
C2 1.377 -2.121 2.247
C3 0.624 -1.340 1.316
C4 -0.705 -0.991 1.589
C5 -1.434 -0.235 0.689
C6 -0.837 0.180 -0.499
O7 -1.655 0.920 -1.317
O8 -0.949 1.323 -2.506
C9 -0.622 2.688 -2.310
C10 0.477 -0.153 -0.796
C11 1.198 -0.910 0.120
H12 2.576 -3.364 3.718
H13 -1.160 -1.317 2.513
H14 -2.459 0.040 0.890
H15 0.049 2.810 -1.460
H16 -0.118 2.981 -3.228
H17 -1.523 3.283 -2.172
H18 0.922 0.164 -1.724
H19 2.223 -1.176 -0.099

# COc1ccc(C(=O)CC(=O)c2cccs2)cc1

Relaxed:
atom x y z
C1 0.473 4.306 -2.913
O2 -0.643 3.433 -2.882
C3 -0.702 2.541 -1.868
C4 -1.822 1.699 -1.867
C5 -1.973 0.759 -0.874
C6 -1.018 0.635 0.147
C7 -1.229 -0.395 1.188
O8 -2.188 -1.144 1.161
C9 -0.214 -0.510 2.321
C10 1.115 -1.107 1.882
O11 2.128 -0.433 1.847
C12 1.128 -2.523 1.513
C13 0.089 -3.427 1.487
C14 0.507 -4.712 1.067
C15 1.848 -4.750 0.786
S16 2.611 -3.245 1.024
C17 0.092 1.475 0.137
C18 0.259 2.426 -0.867
H19 0.332 4.938 -3.783
H20 1.405 3.748 -3.014
H21 0.513 4.923 -2.015
H22 -2.550 1.810 -2.657
H23 -2.830 0.102 -0.860
H24 0.002 0.469 2.745
H25 -0.668 -1.144 3.081
H26 -0.927 -3.165 1.740
H27 -0.149 -5.563 0.975
H28 2.423 -5.598 0.450
H29 0.853 1.392 0.900
H30 1.131 3.060 -0.852

93.6 kcal/mol higher:
atom x y z
C1 0.448 4.175 -2.975
O2 -0.651 3.441 -2.955
C3 -0.700 2.552 -1.883
C4 -1.792 1.681 -1.903
C5 -1.917 0.797 -0.852
C6 -1.044 0.649 0.253
C7 -1.169 -0.365 1.215
O8 -2.207 -1.181 1.276
C9 -0.164 -0.512 2.228
C10 1.230 -1.101 1.853
O11 2.193 -0.470 1.811
C12 1.012 -2.404 1.393
C13 -0.034 -3.373 1.457
C14 0.438 -4.717 1.124
C15 1.811 -4.719 0.786
S16 2.471 -3.157 0.998
C17 0.104 1.447 -0.030
C18 0.229 2.480 -0.804
H19 0.304 4.967 -3.951
H20 1.419 3.764 -3.005
H21 0.553 4.919 -1.939
H22 -2.404 1.731 -2.697
H23 -2.727 0.186 -0.767
H24 0.066 0.522 2.732
H25 -0.769 -1.093 3.008
H26 -0.992 -3.140 1.760
H27 -0.150 -5.638 1.020
H28 2.393 -5.624 0.439
H29 0.789 1.401 0.887
H30 1.173 3.118 -0.748

# CCCC(=O)OC(=O)CCc1ccccc1

Relaxed:
atom x y z
C1 -1.677 -0.560 -2.340
C2 -0.199 -0.438 -2.003
C3 0.468 -1.814 -1.989
C4 1.950 -1.765 -1.762
O5 2.787 -2.267 -2.443
O6 2.381 -0.937 -0.705
C7 1.855 -1.098 0.537
O8 1.166 -2.029 0.854
C9 2.293 0.009 1.459
C10 1.214 0.327 2.492
C11 -0.036 0.864 1.844
C12 -1.170 0.067 1.701
C13 -2.305 0.557 1.062
C14 -2.316 1.849 0.550
C15 -1.188 2.652 0.686
C16 -0.059 2.161 1.330
H17 -2.157 0.418 -2.345
H18 -1.819 -1.016 -3.319
H19 -2.189 -1.179 -1.602
H20 0.298 0.202 -2.735
H21 -0.088 0.044 -1.031
H22 0.327 -2.322 -2.941
H23 0.027 -2.427 -1.203
H24 2.550 0.884 0.866
H25 3.208 -0.332 1.951
H26 0.979 -0.576 3.054
H27 1.614 1.059 3.194
H28 -1.156 -0.945 2.085
H29 -3.178 -0.073 0.960
H30 -3.197 2.230 0.053
H31 -1.191 3.661 0.298
H32 0.813 2.794 1.439

141.0 kcal/mol higher:
atom x y z
C1 -1.682 -0.608 -2.365
C2 -0.184 -0.555 -1.911
C3 0.401 -1.821 -2.030
C4 1.927 -1.790 -1.742
O5 2.785 -2.270 -2.443
O6 2.347 -1.057 -0.708
C7 1.937 -1.009 0.489
O8 1.234 -2.063 0.786
C9 2.284 0.111 1.505
C10 1.170 0.302 2.449
C11 -0.071 0.977 1.857
C12 -1.233 0.027 1.709
C13 -2.302 0.745 1.043
C14 -2.263 1.816 0.625
C15 -1.217 2.605 0.669
C16 -0.098 2.250 1.408
H17 -2.137 0.413 -2.253
H18 -1.903 -0.922 -3.306
H19 -2.201 -1.325 -1.587
H20 0.215 0.164 -2.669
H21 -0.137 0.085 -0.977
H22 0.235 -2.304 -3.064
H23 -0.077 -2.332 -1.244
H24 2.655 0.972 0.766
H25 3.182 -0.366 1.847
H26 1.000 -0.606 2.977
H27 1.744 1.002 3.181
H28 -1.223 -1.002 2.102
H29 -3.122 0.055 0.860
H30 -3.166 2.230 0.047
H31 -1.091 3.799 0.356
H32 0.812 2.792 1.500